**Reaction thermochemistry, computed (isolated molecules, 298.15 K, ±0.03 eV)**

reaction	ΔH (eV)	Gibbs energy of reaction (eV)	log10 K
Cc1ccc(C[SiH2]CN)cc1 + ClCl ⇌ Cc1ccc(C[SiH2]CN)c(Cl)c1 + Cl	-1.284	-1.245	21.0
ClC[SiH2]C1CC1 + [H][H] ⇌ CCC[SiH2]CCl	-1.554	-1.213	20.5
ClC[SiH2]c1ccc(Cl)cc1 + O[N+](=O)[O-] ⇌ O=[N+]([O-])c1cc(Cl)ccc1[SiH2]CCl + O	-1.354	-1.255	21.2